## Calculated isomers (isolated molecules, 298.15 K)

### C6H8F2O4S (±2 kJ/mol)

isomer: enthalpy above the lowest of these (kJ/mol)
- CS(=O)(=O)[C@H]1COC(=O)[C@@H]1C(F)F: 0.0
- CS(=O)(=O)CC(=O)/C=C(\O)C(F)F: 55.0
- CS(=O)(=O)/C(O)=C/C(=O)CC(F)F: 65.2
- CS(=O)(=O)/C=C/C(=O)OCC(F)F: 79.4
- CS(=O)(=O)C(=O)CCC(=O)C(F)F: 80.3
- CS(=O)(=O)[C@H](O)/C=C/C(=O)C(F)F: 116.6
- CS(=O)(=O)C(=O)/C=C/[C@H](O)C(F)F: 120.3

### C14H25N5 (±3 kJ/mol)

- CCc1c[nH]c(NC[C@H]2CC[C@@H]3NCC[C@@H]3CN2)n1: 0.0
- CC(C)N(C)[C@H]1CCc2cnnc(N(C)C)c2NC1: 145.9

### C7H5F3O2 (±0.9 kJ/mol)

- C#C[C@H]1C[C@H](C(F)(F)F)OC1=O: 0.0
- C#C[C@H]1C[C@@H](C(F)(F)F)OC1=O: 3.1

### C11H11N3O (±3 kJ/mol)

- CC(=O)Nc1ccc2ccc(N)cc2n1: 0.0
- CC(=O)Nc1ccc2ccc(N)nc2c1: 0.1
- NCc1ccc2ccc(C(N)=O)nc2c1: 20.1

### C10H12O (±0.9 kJ/mol)

- CC#C[C@H]1C[C@H]1/C=C/[C@@H]1CO1: 0.0
- CC#C[C@H]1C[C@@H]1/C=C/[C@H]1CO1: 1.8
- CC#C[C@H]1C[C@H]1/C=C/[C@H]1CO1: 3.2
- CC#C[C@H]1C[C@H]1/C=C\[C@@H]1CO1: 6.4

### C10H8ClN5O2 (±3 kJ/mol)

- CC(=O)c1cc(Cl)cc(C(=O)Nc2nnn[nH]2)c1: 0.0
- C=Cc1c(C(=O)Oc2nc[nH]n2)nc(Cl)n1C=C: 100.5

### C3H5BO6 (±1.9 kJ/mol)

- O=C(O)CC(=O)OB(O)O: 0.0
- O=C(O)C(B(O)O)C(=O)O: 75.4

### C6H9O6P (±2 kJ/mol)

- O=P(O)(O)OC[C@H](O)c1ccco1: 0.0
- O=P(O)(O)O[C@H](CO)c1ccco1: 4.0